# Conformers (computed, isolated molecules, atoms numbered as in the SMILES, hydrogens last, from a machine-learned potential, ±0.1 kcal/mol)

## C=C(C)[C@H](Br)CC#CC

| conformer | shape | ΔE (kcal/mol) |
| --- | --- | --- |
| 1 | C1-C2-C4-Br5 -109°; C2-C4-C6-C7 -60° | 0.00 |
| 2 | C1-C2-C4-Br5 110°; C2-C4-C6-C7 -67° | 1.09 |
| 3 | C1-C2-C4-Br5 111°; C2-C4-C6-C7 -172° | 1.58 |
| 4 | C1-C2-C4-Br5 -115°; C2-C4-C6-C7 68° | 2.15 |
| 5 | C1-C2-C4-Br5 2°; C2-C4-C6-C7 55° | 2.93 |

## C=C(C)[C@H](Br)CCC

| conformer | shape | ΔE (kcal/mol) |
| --- | --- | --- |
| 1 | C1-C2-C4-Br5 -111°; C2-C4-C6-C7 -61°; C4-C6-C7-C8 -178° | 0.00 |
| 2 | C1-C2-C4-Br5 -112°; C2-C4-C6-C7 -59°; C4-C6-C7-C8 -62° | 0.30 |
| 3 | C1-C2-C4-Br5 -111°; C2-C4-C6-C7 -170°; C4-C6-C7-C8 179° | 0.31 |
| 4 | C1-C2-C4-Br5 -111°; C2-C4-C6-C7 -176°; C4-C6-C7-C8 58° | 0.56 |
| 5 | C1-C2-C4-Br5 111°; C2-C4-C6-C7 -172°; C4-C6-C7-C8 176° | 0.96 |

## C=C(C)[C@H](Br)CSC

| conformer | shape | ΔE (kcal/mol) |
| --- | --- | --- |
| 1 | C1-C2-C4-Br5 -107°; C2-C4-C6-S7 -57°; C4-C6-S7-C8 -64° | 0.00 |
| 2 | C1-C2-C4-Br5 -117°; C2-C4-C6-S7 -70°; C4-C6-S7-C8 86° | 0.29 |
| 3 | C1-C2-C4-Br5 -111°; C2-C4-C6-S7 -60°; C4-C6-S7-C8 -174° | 0.68 |
| 4 | C1-C2-C4-Br5 -113°; C2-C4-C6-S7 -170°; C4-C6-S7-C8 72° | 1.87 |
| 5 | C1-C2-C4-Br5 -112°; C2-C4-C6-S7 -168°; C4-C6-S7-C8 -100° | 1.91 |

## C=C(C)[C@H](Br)C[N+](=O)[O-]

| conformer | shape | ΔE (kcal/mol) |
| --- | --- | --- |
| 1 | C1-C2-C4-Br5 -116°; C2-C4-C6-N7 -60°; C4-C6-N7-O8 -65° | 0.00 |
| 2 | C1-C2-C4-Br5 108°; C2-C4-C6-N7 -64°; C4-C6-N7-O8 -42° | 0.57 |
| 3 | C1-C2-C4-Br5 -113°; C2-C4-C6-N7 -173°; C4-C6-N7-O8 -133° | 1.00 |
| 4 | C1-C2-C4-Br5 -123°; C2-C4-C6-N7 53°; C4-C6-N7-O8 75° | 4.57 |
| 5 | C1-C2-C4-Br5 -134°; C2-C4-C6-N7 54°; C4-C6-N7-O8 83° | 4.57 |